Conformers of C=CC/C=N/OC(=O)COC (computed, gas phase, atoms numbered as in the SMILES, hydrogens last, ±0.1 kcal/mol)

conformer: shape | ΔE (kcal/mol)
- 1: C1-C2-C3-C4 -117°; C2-C3-C4-N5 -116°; C4-N5-O6-C7 180°; N5-O6-C7-O8 -179°; O6-C7-C9-O10 -178° | 0.00
- 2: C1-C2-C3-C4 -14°; C2-C3-C4-N5 116°; C4-N5-O6-C7 177°; N5-O6-C7-O8 -180°; O6-C7-C9-O10 -177° | 0.22
- 3: C1-C2-C3-C4 115°; C2-C3-C4-N5 115°; C4-N5-O6-C7 172°; N5-O6-C7-O8 -3°; O6-C7-C9-O10 176° | 0.26
- 4: C1-C2-C3-C4 115°; C2-C3-C4-N5 115°; C4-N5-O6-C7 179°; N5-O6-C7-O8 0°; O6-C7-C9-O10 -180° | 0.27
- 5: C1-C2-C3-C4 121°; C2-C3-C4-N5 -121°; C4-N5-O6-C7 -179°; N5-O6-C7-O8 -178°; O6-C7-C9-O10 -179° | 0.46